Electron affinities of radicals (computed, isolated molecules, 298.15 K, ±0.5 kcal/mol):

| radical | anion | electron affinity (kcal/mol) |
| --- | --- | --- |
| C=COC[CH]C(=O)O | C=COC[CH-]C(=O)O | 49.3 |
| C=COCCC([O])=O | C=COCCC(=O)[O-] | 83.2 |